Enthalpies of homolysis (calculated, gas phase, 298.15 K, from a machine-learned potential, ±1.7 kJ/mol)

NCCCF:

bond: radicals formed | enthalpy of homolysis (kJ/mol)
C-N: [NH2] + [CH2]CCF | 360
C-C: [CH2]N + [CH2]CF | 349
C-C: [CH2]CN + [CH2]F | 387
C-F: [CH2]CCN + [F] | 475
N-H: [NH]CCCF + [H] | 415
C-H: N[CH]CCF + [H] | 382
C-H: NC[CH]CF + [H] | 420
C-H: NCC[CH]F + [H] | 417

NCCCN:

C-N: [NH2] + [CH2]CCN | 359
C-C: [CH2]N + [CH2]CN | 346
N-H: [NH]CCCN + [H] | 416
C-H: N[CH]CCN + [H] | 386
C-H: NC[CH]CN + [H] | 418

NCCCO:

C-N: [NH2] + [CH2]CCO | 370
C-C: [CH2]N + [CH2]CO | 356
C-C: [CH2]CN + [CH2]O | 374
C-O: [CH2]CCN + [OH] | 406
N-H: [NH]CCCO + [H] | 420
C-H: N[CH]CCO + [H] | 392
C-H: NC[CH]CO + [H] | 422
C-H: NCC[CH]O + [H] | 389
O-H: NCCC[O] + [H] | 447

NCCC[N+](=O)[O-]:

C-N: [NH2] + [CH2]CC[N+](=O)[O-] | 364
C-C: [CH2]N + [CH2]C[N+](=O)[O-] | 355
C-C: [CH2]CN + [CH2][N+](=O)[O-] | 386
N-H: [NH]CCC[N+](=O)[O-] + [H] | 419
C-H: N[CH]CC[N+](=O)[O-] + [H] | 387
C-H: NC[CH]C[N+](=O)[O-] + [H] | 416
C-H: NCC[CH][N+](=O)[O-] + [H] | 407
C-N: [CH2]CCN + O=[N+][O-] | 265

NCCCc1cccs1:

C-N: [NH2] + [CH2]CCc1cccs1 | 360
C-C: [CH2]N + [CH2]Cc1cccs1 | 348
C-C: [CH2]CN + [CH2]c1cccs1 | 317
C-C: [CH2]CCN + [c]1cccs1 | 455
N-H: [NH]CCCc1cccs1 + [H] | 415
C-H: N[CH]CCc1cccs1 + [H] | 387
C-H: NC[CH]Cc1cccs1 + [H] | 418
C-H: NCC[CH]c1cccs1 + [H] | 356
C-H: NCCCc1[c]ccs1 + [H] | 483
C-H: NCCCc1c[c]cs1 + [H] | 481
C-H: NCCCc1cc[c]s1 + [H] | 491

NCCCl:

C-N: [NH2] + [CH2]CCl | 360
C-C: [CH2]N + [CH2]Cl | 344
C-Cl: [CH2]CN + [Cl] | 360
N-H: [NH]CCCl + [H] | 421
C-H: N[CH]CCl + [H] | 375
C-H: NC[CH]Cl + [H] | 410